**Calculated heats of reaction (isolated molecules, 298.15 K, ±0.03 eV)**

{"reaction": "CN(C)c1nccnn1 + chlorine (ClCl) → CN(CCl)c1nccnn1 + hydrogen chloride (Cl)", "type": "chlorination of a saturated carbon", "delta_h_ev": -1.371}
{"reaction": "CN(C)c1nccnn1 + chlorine (ClCl) → CN(C)c1nncc(Cl)n1 + hydrogen chloride (Cl)", "type": "chlorination of the aromatic ring", "delta_h_ev": -1.354}
{"reaction": "CCCC(=O)OO + chlorine (ClCl) → CCC(Cl)C(=O)OO + hydrogen chloride (Cl)", "type": "chlorination of a saturated carbon", "delta_h_ev": -1.096}
{"reaction": "CCCC(=O)OO + dimethyl sulfide (CSC) → CCCC(=O)O + dimethyl sulfoxide (CS(C)=O)", "type": "oxidation of dimethyl sulfide by the hydroperoxide", "delta_h_ev": -2.057}